Enthalpies of isomers (calculated, isolated molecules, 298.15 K, from a machine-learned potential, ±0.6 kcal/mol):

**C7H5BrClNO2**

isomer                   enthalpy above the lowest of these (kcal/mol)
CC(=O)Oc1cc(Cl)nc(Br)c1  0.0
O=C(O)N(Br)c1ccc(Cl)cc1  10.3

**C11H11NO2**

isomer                         enthalpy above the lowest of these (kcal/mol)
Cc1ccc([C@@H]2CC(=O)NC2=O)cc1  0.0
C#CCOC(=O)[C@@H](N)c1ccccc1    67.6